Conformers (computed, gas phase, atoms numbered as in the SMILES, hydrogens last, from a machine-learned potential, ±0.4 kJ/mol)

**C=C[C@H](C=O)OC/C=C/C#CC**

conformer: shape | relative energy (kJ/mol)
1: C1-C2-C3-C4 115°; C2-C3-C4-O5 89°; C2-C3-O6-C7 -168°; C3-O6-C7-C8 72°; O6-C7-C8-C9 -120° | 0.00
2: C1-C2-C3-C4 109°; C2-C3-C4-O5 74°; C2-C3-O6-C7 -83°; C3-O6-C7-C8 -72°; O6-C7-C8-C9 122° | 0.08
3: C1-C2-C3-C4 116°; C2-C3-C4-O5 88°; C2-C3-O6-C7 -168°; C3-O6-C7-C8 -173°; O6-C7-C8-C9 -122° | 2.54
4: C1-C2-C3-C4 124°; C2-C3-C4-O5 -125°; C2-C3-O6-C7 -164°; C3-O6-C7-C8 68°; O6-C7-C8-C9 -123° | 4.00
5: C1-C2-C3-C4 -119°; C2-C3-C4-O5 35°; C2-C3-O6-C7 -70°; C3-O6-C7-C8 -179°; O6-C7-C8-C9 0° | 4.29

**C=C[C@H](C=O)OC/C=C\C#CC**

1: C1-C2-C3-C4 -105°; C2-C3-C4-O5 94°; C2-C3-O6-C7 -169°; C3-O6-C7-C8 76°; O6-C7-C8-C9 -107° | 0.00
2: C1-C2-C3-C4 -123°; C2-C3-C4-O5 25°; C2-C3-O6-C7 -77°; C3-O6-C7-C8 -75°; O6-C7-C8-C9 119° | 0.16
3: C1-C2-C3-C4 124°; C2-C3-C4-O5 -119°; C2-C3-O6-C7 -169°; C3-O6-C7-C8 67°; O6-C7-C8-C9 -104° | 0.77
4: C1-C2-C3-C4 109°; C2-C3-C4-O5 78°; C2-C3-O6-C7 -81°; C3-O6-C7-C8 177°; O6-C7-C8-C9 -125° | 2.38
5: C1-C2-C3-C4 117°; C2-C3-C4-O5 88°; C2-C3-O6-C7 -168°; C3-O6-C7-C8 -177°; O6-C7-C8-C9 -135° | 3.87

**CC(=O)c1cc(C[C@H](O)N(C)C)cc(Br)n1**

1: C1-C2-C4-C5 -178°; C5-C6-C7-C8 -95°; C6-C7-C8-O9 -71°; C7-C8-O9-H24 -176°; C7-C8-N10-C11 -77° | 0.00
2: C1-C2-C4-C5 -179°; C5-C6-C7-C8 -92°; C6-C7-C8-O9 -70°; C7-C8-O9-H24 160°; C7-C8-N10-C11 61° | 1.97
3: C1-C2-C4-C5 -179°; C5-C6-C7-C8 85°; C6-C7-C8-O9 -71°; C7-C8-O9-H24 -176°; C7-C8-N10-C11 -78° | 2.06
4: C1-C2-C4-C5 177°; C5-C6-C7-C8 63°; C6-C7-C8-O9 -174°; C7-C8-O9-H24 -170°; C7-C8-N10-C11 47° | 3.78
5: C1-C2-C4-C5 178°; C5-C6-C7-C8 90°; C6-C7-C8-O9 -168°; C7-C8-O9-H24 -52°; C7-C8-N10-C11 71° | 6.33